Computed conformers of N=C(CC1CC1)c1ccc(N)cc1 (isolated molecules, atoms numbered as in the SMILES, hydrogens last, machine-learned potential, ±0.004 eV):

conformer: shape | relative energy (eV)
1: N1-C2-C3-C4 -4°; C2-C3-C4-C5 82°; N1-C2-C7-C8 4°; C9-C10-N11-H24 -157° | 0.000
2: N1-C2-C3-C4 109°; C2-C3-C4-C5 -150°; N1-C2-C7-C8 169°; C9-C10-N11-H24 -157° | 0.042
3: N1-C2-C3-C4 106°; C2-C3-C4-C5 -81°; N1-C2-C7-C8 -7°; C9-C10-N11-H24 -157° | 0.044
4: N1-C2-C3-C4 -115°; C2-C3-C4-C5 77°; N1-C2-C7-C8 30°; C9-C10-N11-H24 -158° | 0.058
5: N1-C2-C3-C4 104°; C2-C3-C4-C5 87°; N1-C2-C7-C8 -37°; C9-C10-N11-H24 -25° | 0.082